Bond lengths and angles, computed (gas phase, atoms numbered as in the SMILES, hydrogens last):

**COCc1csc(C)c1**

bond	length (Å)
C1-O2	1.411
O2-C3	1.414
C3-C4	1.500
C4:C5	1.364
C5:S6	1.715
S6:C7	1.724
C7-C8	1.494
C7:C9	1.364
C9:C4	1.428
C1-H10	1.086
C1-H11	1.093
C1-H12	1.095
C3-H13	1.096
C3-H14	1.089
C5-H15	1.078
C8-H16	1.088
C8-H17	1.089
C8-H18	1.089
C9-H19	1.081

angle	value (degrees)
C1-O2-C3	112.2
O2-C3-C4	112.7
C3-C4-C5	124.8
C3-C4-C9	123.4
C5-C4-C9	111.8
C4-C5-S6	111.9
C5-S6-C7	92.3
S6-C7-C8	121.1
S6-C7-C9	110.6
C8-C7-C9	128.3
C7-C9-C4	113.5

**N#Cc1ccc([C@@H](CC=O)CC(F)F)cc1**

bond	length (Å)
N1#C2	1.158
C2-C3	1.434
C3:C4	1.397
C4:C5	1.386
C5:C6	1.398
C6-C7	1.511
C7-C8	1.527
C8-C9	1.506
C9=O10	1.206
C7-C11	1.532
C11-C12	1.504
C12-F13	1.359
C12-F14	1.362
C6:C15	1.394
C15:C16	1.389
C16:C3	1.394
C4-H17	1.080
C5-H18	1.082
C7-H19	1.091
C8-H20	1.095
C8-H21	1.095
C9-H22	1.104
C11-H23	1.092
C11-H24	1.089
C12-H25	1.089
C15-H26	1.082
C16-H27	1.080

angle	value (degrees)
N1-C2-C3	179.7
C2-C3-C4	119.9
C2-C3-C16	120.1
C4-C3-C16	120.0
C3-C4-C5	119.7
C4-C5-C6	121.0
C5-C6-C7	121.0
C5-C6-C15	118.7
C7-C6-C15	120.4
C6-C7-C8	110.7
C6-C7-C11	111.8
C8-C7-C11	110.6
C7-C8-C9	114.3
C8-C9-O10	124.5

**CO/C=C/OCc1ccc(Cl)cc1**

bond	length (Å)
C1-O2	1.413
O2-C3	1.355
C3=C4	1.335
C4-O5	1.378
O5-C6	1.420
C6-C7	1.508
C7:C8	1.395
C8:C9	1.388
C9:C10	1.390
C10-Cl11	1.732
C10:C12	1.387
C12:C13	1.392
C13:C7	1.391
C1-H14	1.084
C1-H15	1.092
C1-H16	1.092
C3-H17	1.080
C4-H18	1.082
C6-H19	1.094
C6-H20	1.089
C8-H21	1.081
C9-H22	1.080
C12-H23	1.080
C13-H24	1.082

angle	value (degrees)
C1-O2-C3	115.4
O2-C3-C4	126.9
C3-C4-O5	118.5
C4-O5-C6	113.0
O5-C6-C7	112.9
C6-C7-C8	120.2
C6-C7-C13	120.8
C8-C7-C13	119.0
C7-C8-C9	120.8
C8-C9-C10	119.2
C9-C10-Cl11	119.4
C9-C10-C12	121.1
Cl11-C10-C12	119.5
C10-C12-C13	119.0

**OB(O)CC(=S)Cc1ccccc1**

bond	length (Å)
O1-B2	1.358
B2-O3	1.357
B2-C4	1.595
C4-C5	1.492
C5=S6	1.633
C5-C7	1.507
C7-C8	1.513
C8:C9	1.396
C9:C10	1.389
C10:C11	1.392
C11:C12	1.389
C12:C13	1.391
C13:C8	1.392
O1-H14	0.960
O3-H15	0.965
C4-H16	1.089
C4-H17	1.092
C7-H18	1.093
C7-H19	1.088
C9-H20	1.083
C10-H21	1.081
C11-H22	1.081
C12-H23	1.081
C13-H24	1.083

angle	value (degrees)
O1-B2-O3	119.9
O1-B2-C4	117.8
O3-B2-C4	122.2
B2-C4-C5	112.1
C4-C5-S6	122.6
C4-C5-C7	115.7
S6-C5-C7	121.6
C5-C7-C8	109.4
C7-C8-C9	119.6
C7-C8-C13	121.3
C9-C8-C13	119.1
C8-C9-C10	120.5
C9-C10-C11	120.1
C10-C11-C12	119.8

**OB(O)c1cc(O)[nH]n1**

bond	length (Å)
O1-B2	1.360
B2-O3	1.360
B2-C4	1.556
C4:C5	1.418
C5:C6	1.372
C6-O7	1.349
C6:N8	1.348
N8:N9	1.348
N9:C4	1.337
O1-H10	0.962
O3-H11	0.959
C5-H12	1.075
O7-H13	0.959
N8-H14	1.003

angle	value (degrees)
O1-B2-O3	120.1
O1-B2-C4	120.4
O3-B2-C4	119.6
B2-C4-C5	131.3
B2-C4-N9	117.6
C5-C4-N9	111.1
C4-C5-C6	104.2
C5-C6-O7	134.4
C5-C6-N8	107.5
O7-C6-N8	118.0
C6-N8-N9	112.2
N8-N9-C4	104.9

**CC[C@@H](C=O)COC(F)(F)F**

bond	length (Å)
C1-C2	1.523
C2-C3	1.535
C3-C4	1.506
C4=O5	1.207
C3-C6	1.512
C6-O7	1.440
O7-C8	1.337
C8-F9	1.321
C8-F10	1.339
C8-F11	1.338
C1-H12	1.089
C1-H13	1.091
C1-H14	1.088
C2-H15	1.092
C2-H16	1.088
C3-H17	1.095
C4-H18	1.106
C6-H19	1.088
C6-H20	1.088

angle	value (degrees)
C1-C2-C3	113.7
C2-C3-C4	109.8
C2-C3-C6	114.1
C4-C3-C6	109.9
C3-C4-O5	124.6
C3-C6-O7	106.5
C6-O7-C8	115.0
O7-C8-F9	108.4
O7-C8-F10	112.5
O7-C8-F11	112.7
F9-C8-F10	108.2
F9-C8-F11	108.3
F10-C8-F11	106.5